# Calculated reaction enthalpies from bond strengths (isolated molecules, 298.15 K, bond dissociation enthalpies in kJ/mol, ±2 kJ/mol)

CCCNC(=O)C(N)C1CC1 + CCl → CCNC(=O)C(N)C1CC1 + CCCl: ΔH -7.0 kJ/mol
  broken: C-C in CCCNC(=O)C(N)C1CC1 345.0, C-Cl in CCl 349.7
  formed: C-C in CCNC(=O)C(N)C1CC1 347.5, C-Cl in CCCl 354.2